Electron affinities of radicals (calculated, isolated molecules, 298.15 K, machine-learned potential, ±1.8 kJ/mol):

radical: anion; electron affinity (kJ/mol)
- CS[CH]C(=O)C=[N+]=[N-]: CS[CH-]C(=O)C=[N+]=[N-]; 186
- [C-]#[N+]C[CH]C(C)=O: [C-]#[N+]C[CH-]C(C)=O; 230
- [C-]#[N+]CCC([CH2])=O: [C-]#[N+]CCC([CH2-])=O; 227